# Computed reaction enthalpies from bond strengths (gas phase, 298.15 K, bond dissociation enthalpies in kJ/mol, ±2 kJ/mol)

CNCc1nnno1 + OO → CNO + OCc1nnno1: ΔH -94 kJ/mol
  broken: N-C in CNCc1nnno1 311, O-O in OO 210
  formed: N-O in CNO 264, C-O in OCc1nnno1 351

CCc1csc(CO)n1 + CCl → CC + OCc1nc(CCl)cs1: ΔH 5 kJ/mol
  broken: C-C in CCc1csc(CO)n1 328, C-Cl in CCl 350
  formed: C-C in CC 377, C-Cl in OCc1nc(CCl)cs1 296